# Computed geometry (gas phase, Å, at the energy minimum)

## CC(=O)C[C@](N)(C#N)CC(=O)O, C7H10N2O3

Rotational constants (GHz): 1.941, 0.516, 0.490

22
CC(=O)C[C@](N)(C#N)CC(=O)O C7H10N2O3
C -0.2307 -1.5909 0.5685
H -2.4084 -0.1100 0.3871
H -1.7963 1.1339 -0.4919
C -0.3885 -0.0973 0.2689
H 0.7776 -1.8122 0.9170
H 2.0834 1.5023 -2.7788
C -0.1195 0.6569 1.5237
H 1.6736 0.0078 -0.3901
H 2.7887 2.1631 -1.3117
H -0.3905 -2.1425 -0.3597
N 0.1299 1.2182 2.5041
C -1.2065 -2.1271 1.5824
H -1.5372 -3.6601 2.5928
O -0.8626 -3.3690 1.9658
H 0.4998 -0.2950 -1.6645
O -2.1807 -1.5599 2.0018
C 0.6827 0.2855 -0.7561
C 1.9048 2.1874 -1.9505
H 1.7527 3.1961 -2.3203
O -0.1765 2.5173 -0.8436
N -1.7046 0.1452 -0.2947
C 0.7087 1.7504 -1.1502

## CC(=O)C[C@](N)(C#N)Cc1ccncc1, C11H13N3O

Rotational constants (GHz): 1.591, 0.309, 0.291

28
CC(=O)C[C@](N)(C#N)Cc1ccncc1 C11H13N3O
H -1.4571 0.9633 -0.6351
N 1.6554 0.0861 -2.1450
C 1.4497 2.3558 0.4930
H -1.5199 4.3220 1.7961
C 0.3868 0.1297 1.0476
H 1.3921 -0.2371 1.2579
H 0.8600 -2.3846 0.2364
N -1.4505 -0.0460 -0.5520
C 1.3766 3.7432 0.4649
H -0.2814 -0.2241 1.8329
N 0.3347 4.4441 0.9197
C -0.5550 -2.8285 -1.2974
H -1.5624 1.8484 1.9206
C 0.8708 -0.1846 -1.3387
H -0.7492 -4.7085 -0.2842
C -0.7068 2.3564 1.4965
C -0.3400 -4.3147 -1.2145
C 0.3823 1.6318 1.0181
H -0.8023 -4.8029 -2.0660
H -1.7549 -0.4367 -1.4355
C -0.6825 3.7443 1.4266
C -0.1243 -2.0322 -0.0802
H 0.7309 -4.5216 -1.2115
O -1.0437 -2.3013 -2.2721
H 2.1962 4.3207 0.0580
H -0.8239 -2.2618 0.7279
C -0.1054 -0.5145 -0.2664
H 2.3235 1.8533 0.1024

## CC(=O)C[C@](N)(C#N)[S@](C)=O, C6H10N2O2S

Rotational constants (GHz): 1.415, 0.760, 0.668

21
CC(=O)C[C@](N)(C#N)[S@](C)=O C6H10N2O2S
N 1.2515 1.2012 0.9422
N -0.1671 -1.0701 3.0340
H 1.0035 1.8239 1.6978
H -1.4015 2.0555 2.1710
H -3.0085 1.8294 1.4461
C -2.0685 1.3410 1.6899
C 0.0580 -0.5398 2.0306
H -0.0143 -1.6776 -0.3243
C 0.9410 -0.3213 -1.6688
H 0.0298 -1.7693 -2.9157
O 1.0415 0.8695 -1.8761
C 1.0212 -1.3391 -2.7685
H 1.3563 -0.8672 -3.6862
S -1.3721 0.8209 0.1195
H 1.6916 -2.1518 -2.4905
H 1.6702 -1.3208 0.0571
O -2.1649 -0.3429 -0.3412
H -2.2389 0.4720 2.3211
H 1.3582 1.7154 0.0764
C 0.7273 -0.8802 -0.2761
C 0.2857 0.1515 0.7617

## CC(=O)CC[C@](N)(C#N)C(F)F, C7H10F2N2O

Rotational constants (GHz): 1.418, 0.626, 0.518

22
CC(=O)CC[C@](N)(C#N)C(F)F C7H10F2N2O
N -1.5271 1.7448 2.2886
H 0.1995 0.6773 -3.8849
C 0.6477 0.2668 -1.8366
H 0.7553 2.0967 -2.9514
H 1.4138 -0.9933 0.3389
H 1.9073 1.3954 -0.5938
H -2.2389 -1.0482 0.3897
N -1.3157 -0.7842 0.0709
F 0.4426 -1.0890 3.2629
C 0.9278 0.9185 -0.4960
H -1.3621 -1.6998 2.6895
H -0.8649 1.4668 -2.6982
C -1.0532 0.8112 1.7991
C 0.1636 1.1820 -2.9250
H -0.8974 -1.5624 -0.4240
F 0.1227 -2.6035 1.7236
C -0.3846 -1.4712 2.2636
H 1.5317 0.3339 1.4933
C 0.9507 -0.0623 0.6638
O 0.8268 -0.9176 -2.0209
C -0.4593 -0.3888 1.1755
H 0.2136 1.7269 -0.3287

## CC(=O)CC[C@](N)(C#N)CCO, C8H14N2O2

Rotational constants (GHz): 1.248, 0.529, 0.429

26
CC(=O)CC[C@](N)(C#N)CCO C8H14N2O2
C -0.1933 0.4250 -0.1421
H 2.9341 -0.1092 0.6116
H 0.3281 1.5547 2.3489
H 1.4091 0.2981 2.9347
H 1.9067 2.0602 0.4882
H -3.4687 -0.7364 -2.5505
H -2.7070 -0.0993 -4.0223
N -1.7026 -1.1909 2.5097
H 2.6261 2.2531 2.0773
H 1.6182 -1.7347 1.6455
H 0.6567 0.7894 -0.7158
H -2.1278 -1.6114 -3.2702
H -0.4302 -1.3530 -1.3743
H 0.8096 -2.0165 0.2643
C 0.3388 -0.2182 1.1424
C -1.0215 -0.5080 -1.0080
O 3.3122 0.6505 1.0708
N 1.2750 -1.2948 0.7995
H -1.8565 -0.9405 -0.4493
C 1.0600 0.8084 2.0342
H -0.7952 1.2943 0.1238
C -0.8125 -0.7483 1.9169
C -1.5813 0.1909 -2.2315
C -2.5252 -0.6143 -3.0847
C 2.2377 1.5153 1.3772
O -1.2905 1.3356 -2.4963

## CC(=O)CC[C@](N)(C#N)[S@](C)=O, C7H12N2O2S

Rotational constants (GHz): 1.301, 0.552, 0.462

24
CC(=O)CC[C@](N)(C#N)[S@](C)=O C7H12N2O2S
N 0.1615 1.6109 0.4135
C 0.1935 -0.7251 -0.2971
O 0.8186 -0.5042 2.4517
C -0.3549 -0.6427 2.1863
C 0.1202 0.7376 -0.7323
H 1.2064 -0.9108 0.0642
C 1.4005 -0.0674 -3.1091
C -1.0793 1.0057 -1.5282
H -1.0062 -0.3737 4.2035
O 2.7731 0.7969 -1.0238
H 0.0096 -1.3591 -1.1617
H 1.0088 1.4251 0.9407
H -1.7882 -0.5967 0.5903
C -0.8146 -1.0447 0.7976
H -1.9918 0.4463 2.9700
H 0.4091 0.0110 -3.5529
N -1.9888 1.2085 -2.2143
H -2.1435 -1.2917 3.1758
H 0.1532 2.5849 0.1372
H 2.1603 0.1471 -3.8564
H -0.9780 -2.1258 0.8380
H 1.5760 -1.0485 -2.6756
S 1.5922 1.1783 -1.8291
C -1.4378 -0.4618 3.2119